Bond lengths and angles, calculated (gas phase, atoms numbered as in the SMILES, hydrogens last)

C[S@@](=O)CC(=O)/C=C\CF:

bond,length (Å)
C1-S2,1.795
S2=O3,1.481
S2-C4,1.826
C4-C5,1.508
C5=O6,1.221
C5-C7,1.471
C7=C8,1.341
C8-C9,1.492
C9-F10,1.389

angle,value (degrees)
C1-S2-O3,107.0
C1-S2-C4,97.4
O3-S2-C4,107.5
S2-C4-C5,113.0
C4-C5-O6,120.1
C4-C5-C7,117.3
O6-C5-C7,122.5
C5-C7-C8,122.0
C7-C8-C9,126.5
C8-C9-F10,108.4

C[S@@](=O)CC(=O)/C=C/CO:

bond,length (Å)
C1-S2,1.794
S2=O3,1.482
S2-C4,1.829
C4-C5,1.514
C5=O6,1.219
C5-C7,1.469
C7=C8,1.338
C8-C9,1.494
C9-O10,1.410

angle,value (degrees)
C1-S2-O3,106.9
C1-S2-C4,97.9
O3-S2-C4,108.6
S2-C4-C5,116.0
C4-C5-O6,118.7
C4-C5-C7,120.4
O6-C5-C7,120.8
C5-C7-C8,124.0
C7-C8-C9,124.1
C8-C9-O10,114.7

CS/C=C\C(=O)CBr:

bond,length (Å)
C1-S2,1.803
S2-C3,1.736
C3=C4,1.347
C4-C5,1.471
C5=O6,1.218
C5-C7,1.510
C7-Br8,1.944

angle,value (degrees)
C1-S2-C3,99.1
S2-C3-C4,130.1
C3-C4-C5,130.6
C4-C5-O6,119.6
C4-C5-C7,121.5
O6-C5-C7,119.0
C5-C7-Br8,108.8

CS/C=C/C(=O)CC(F)(F)F:

bond,length (Å)
C1-S2,1.802
S2-C3,1.724
C3=C4,1.344
C4-C5,1.471
C5=O6,1.215
C5-C7,1.523
C7-C8,1.507
C8-F9,1.337
C8-F10,1.335
C8-F11,1.340

angle,value (degrees)
C1-S2-C3,100.3
S2-C3-C4,124.4
C3-C4-C5,119.2
C4-C5-O6,123.3
C4-C5-C7,117.2
O6-C5-C7,119.5
C5-C7-C8,113.1
C7-C8-F9,110.8
C7-C8-F10,111.9
C7-C8-F11,112.2
F9-C8-F10,107.5
F9-C8-F11,107.0
F10-C8-F11,107.2

CS/C=C\C(=O)CCC#N:

bond,length (Å)
C1-S2,1.802
S2-C3,1.737
C3=C4,1.347
C4-C5,1.471
C5=O6,1.219
C5-C7,1.512
C7-C8,1.524
C8-C9,1.462
C9#N10,1.156

angle,value (degrees)
C1-S2-C3,99.2
S2-C3-C4,129.6
C3-C4-C5,129.3
C4-C5-O6,119.6
C4-C5-C7,119.8
O6-C5-C7,120.6
C5-C7-C8,111.0
C7-C8-C9,111.0
C8-C9-N10,178.6

CS/C=C/C(=O)CCl:

bond,length (Å)
C1-S2,1.802
S2-C3,1.725
C3=C4,1.343
C4-C5,1.470
C5=O6,1.216
C5-C7,1.519
C7-Cl8,1.782

angle,value (degrees)
C1-S2-C3,100.3
S2-C3-C4,124.3
C3-C4-C5,119.2
C4-C5-O6,123.7
C4-C5-C7,117.4
O6-C5-C7,118.9
C5-C7-Cl8,111.9